**Conformers of CCO[C@]12NCC[C@@H]1CCC[C@@H]2C (computed, isolated molecules, atoms numbered as in the SMILES, hydrogens last, ±0.1 kcal/mol)**

| conformer | shape | relative energy (kcal/mol) |
| --- | --- | --- |
| 1 | C1-C2-O3-C4 -171°; C2-O3-C4-N5 -29°; O3 on C4 axial; N5 on C4 equatorial; C7 on C8 equatorial; C13 on C12 equatorial | 0.00 |
| 2 | C1-C2-O3-C4 -167°; C2-O3-C4-N5 -28°; O3 on C4 axial; N5 on C4 equatorial; C7 on C8 equatorial; C13 on C12 equatorial | 0.38 |
| 3 | C1-C2-O3-C4 -87°; C2-O3-C4-N5 3°; O3 on C4 axial; N5 on C4 equatorial; C7 on C8 equatorial; C13 on C12 equatorial | 2.09 |
| 4 | C1-C2-O3-C4 -91°; C2-O3-C4-N5 2°; O3 on C4 axial; N5 on C4 equatorial; C7 on C8 equatorial; C13 on C12 equatorial | 2.17 |
| 5 | C1-C2-O3-C4 -174°; C2-O3-C4-N5 -169°; O3 on C4 axial; N5 on C4 equatorial; C7 on C8 equatorial; C13 on C12 equatorial | 6.10 |